# Proton affinities (computed, gas phase, 298.15 K, ±0.5 kcal/mol)

## CC(=CCO)N(C)C

ion formed	atom	proton affinity (kcal/mol)
CC(=CCO)[NH+](C)C	N	234.6

## CC(=CF)OC(F)(F)F

ion formed	atom	proton affinity (kcal/mol)
CC(=CF)[OH+]C(F)(F)F	O	161.7